Dissociation curves of OC=O and FC(F)F, O···C (calculated, isolated molecules, molecules kept rigid in the shapes that they have in contact, zero with the same shapes far apart, from a machine-learned potential, ±0.1 kcal/mol)

| distance (Å) | energy (kcal/mol) |
| --- | --- |
| 2.76 | -1.5 |
| 2.96 | -4.8 |
| 3.16 | -5.5 |
| 3.36 | -5.1 |
| 3.56 | -4.4 |
| 3.86 | -3.3 |
| 4.16 | -2.4 |
| 4.66 | -1.4 |
| 5.16 | -0.8 |
| 6.16 | -0.3 |
| 7.16 | -0.2 |
| 9.16 | 0.0 |